Calculated bond dissociation enthalpies of C=CC(=O)CF (gas phase, 298.15 K, machine-learned potential, ±1.8 kJ/mol):

| bond | radicals formed | bond dissociation enthalpy (kJ/mol) |
| --- | --- | --- |
| C-H | [CH]=CC(=O)CF + hydrogen atom, [H] | 467.7 |
| C-H | C=[C]C(=O)CF + hydrogen atom, [H] | 450.9 |
| C-F | [CH2]C(=O)C=C + fluorine atom, [F] | 435.2 |
| C-C | vinyl radical, [CH]=C + O=[C]CF | 402.4 |
| C-H | C=CC(=O)[CH]F + hydrogen atom, [H] | 377.5 |
| C-C | C=C[C]=O + [CH2]F | 344.8 |